Enthalpies of isomers (calculated, gas phase, 298.15 K, machine-learned potential, ±0.04 eV)

C18H19N3OSi:

{"isomer": "C[Si](C)(C)c1c(O)cccc1/N=C/c1ncc2ccccc2n1", "relative_enthalpy_ev": 0.000}
{"isomer": "C[Si](C)(C)c1cccc(C(=O)Nc2ccc3ccnnc3c2)c1", "relative_enthalpy_ev": 0.125}

C14H22F3NO2:

{"isomer": "OCC[C@]1(C(F)(F)F)CC[C@@H]2NC[C@H]3OCC[C@H]3[C@H]2C1", "relative_enthalpy_ev": 0.000}
{"isomer": "FC(F)(F)O[C@H]1C[C@H]2COCC[C@]23CCCCN[C@H]3C1", "relative_enthalpy_ev": 0.045}
{"isomer": "O=C[C@H]1CCCN[C@H]2C[C@H](C(F)(F)F)[C@@H](CCO)C[C@@H]12", "relative_enthalpy_ev": 0.113}
{"isomer": "CO[C@H]1C[C@]1(C[C@H]1CC[C@@H]2CCN[C@@H]2C1)OC(F)(F)F", "relative_enthalpy_ev": 1.253}